**Conformers, computed (isolated molecules, atoms numbered as in the SMILES, hydrogens last, machine-learned potential, ±0.1 kcal/mol)**

COC(=O)C(=C=O)CC(F)F

conformer,shape,ΔE (kcal/mol)
1,C1-O2-C3-O4 0°; O2-C3-C5-C6 4°; C3-C5-C8-C9 -76°; C5-C8-C9-F10 177°,0.00
2,C1-O2-C3-O4 0°; O2-C3-C5-C6 -177°; C3-C5-C8-C9 -78°; C5-C8-C9-F10 -65°,1.91
3,C1-O2-C3-O4 -1°; O2-C3-C5-C6 -5°; C3-C5-C8-C9 -96°; C5-C8-C9-F10 60°,2.22

COC(=O)C(=C=O)CC1CC1

conformer,shape,ΔE (kcal/mol)
1,C1-O2-C3-O4 -1°; O2-C3-C5-C6 0°; C3-C5-C8-C9 169°; C5-C8-C9-C10 81°,0.00
2,C1-O2-C3-O4 0°; O2-C3-C5-C6 1°; C3-C5-C8-C9 -75°; C5-C8-C9-C10 -155°,0.06
3,C1-O2-C3-O4 0°; O2-C3-C5-C6 2°; C3-C5-C8-C9 87°; C5-C8-C9-C10 -80°,0.11
4,C1-O2-C3-O4 0°; O2-C3-C5-C6 -2°; C3-C5-C8-C9 -91°; C5-C8-C9-C10 -40°,0.79

COC(=O)C(=C=O)CP(C)C

conformer,shape,ΔE (kcal/mol)
1,C1-O2-C3-O4 -1°; O2-C3-C5-C6 -3°; C3-C5-C8-P9 -92°; C5-C8-P9-C10 -57°,0.00
2,C1-O2-C3-O4 0°; O2-C3-C5-C6 0°; C3-C5-C8-P9 -101°; C5-C8-P9-C10 169°,0.54
3,C1-O2-C3-O4 0°; O2-C3-C5-C6 -3°; C3-C5-C8-P9 -88°; C5-C8-P9-C10 -177°,1.08
4,C1-O2-C3-O4 -1°; O2-C3-C5-C6 176°; C3-C5-C8-P9 -91°; C5-C8-P9-C10 -56°,1.83

COC(=O)C(=C=O)CSC

conformer,shape,ΔE (kcal/mol)
1,C1-O2-C3-O4 0°; O2-C3-C5-C6 0°; C3-C5-C8-S9 101°; C5-C8-S9-C10 -60°,0.00
2,C1-O2-C3-O4 1°; O2-C3-C5-C6 4°; C3-C5-C8-S9 82°; C5-C8-S9-C10 69°,0.44
3,C1-O2-C3-O4 0°; O2-C3-C5-C6 -2°; C3-C5-C8-S9 -93°; C5-C8-S9-C10 174°,1.43
4,C1-O2-C3-O4 -2°; O2-C3-C5-C6 176°; C3-C5-C8-S9 -76°; C5-C8-S9-C10 -68°,1.65

COC(=O)C(=C=O)C[SiH3]

conformer,shape,ΔE (kcal/mol)
1,C1-O2-C3-O4 0°; O2-C3-C5-C6 1°; C3-C5-C8-Si9 80°,0.00
2,C1-O2-C3-O4 0°; O2-C3-C5-C6 0°; C3-C5-C8-Si9 133°,0.49
3,C1-O2-C3-O4 -1°; O2-C3-C5-C6 178°; C3-C5-C8-Si9 -80°,1.66

COC(=O)C(=C=O)C[Si](C)(C)C

conformer,shape,ΔE (kcal/mol)
1,C1-O2-C3-O4 0°; O2-C3-C5-C6 1°; C3-C5-C8-Si9 89°; C5-C8-Si9-C10 -172°,0.00
2,C1-O2-C3-O4 0°; O2-C3-C5-C6 0°; C3-C5-C8-Si9 -58°; C5-C8-Si9-C10 -23°,0.58